# Computed conformers (isolated molecules, atoms numbered as in the SMILES, hydrogens last, machine-learned potential, ±0.1 kcal/mol)

## CC(=O)Oc1ccc(CO)cc1

| conformer | shape | relative energy (kcal/mol) |
| --- | --- | --- |
| 1 | C1-C2-O4-C5 -179°; C2-O4-C5-C6 -105°; C7-C8-C9-O10 138°; C8-C9-O10-H20 -56° | 0.00 |
| 2 | C1-C2-O4-C5 180°; C2-O4-C5-C6 -121°; C7-C8-C9-O10 -31°; C8-C9-O10-H20 171° | 0.93 |
| 3 | C1-C2-O4-C5 0°; C2-O4-C5-C6 91°; C7-C8-C9-O10 -45°; C8-C9-O10-H20 -59° | 3.94 |
| 4 | C1-C2-O4-C5 1°; C2-O4-C5-C6 89°; C7-C8-C9-O10 -160°; C8-C9-O10-H20 -172° | 4.51 |
| 5 | C1-C2-O4-C5 0°; C2-O4-C5-C6 93°; C7-C8-C9-O10 88°; C8-C9-O10-H20 -2° | 5.03 |

## CC(=O)Oc1ccc(S(C)(=O)=O)cc1

| conformer | shape | relative energy (kcal/mol) |
| --- | --- | --- |
| 1 | C1-C2-O4-C5 179°; C2-O4-C5-C6 128°; C7-C8-S9-C10 -91° | 0.00 |
| 2 | C1-C2-O4-C5 178°; C2-O4-C5-C6 125°; C7-C8-S9-C10 88° | 0.35 |
| 3 | C1-C2-O4-C5 -180°; C2-O4-C5-C6 -127°; C7-C8-S9-C10 -178° | 4.19 |
| 4 | C1-C2-O4-C5 0°; C2-O4-C5-C6 92°; C7-C8-S9-C10 90° | 4.51 |

## CC(=O)c1ccc(C(=O)O)cc1

| conformer | shape | relative energy (kcal/mol) |
| --- | --- | --- |
| 1 | C1-C2-C4-C5 -179°; C6-C7-C8-O9 180°; C7-C8-O10-H18 180° | 0.00 |
| 2 | C1-C2-C4-C5 179°; C6-C7-C8-O9 158°; C7-C8-O10-H18 -7° | 6.09 |

## CC(=O)c1ccc(C=[N+]=[N-])cc1

| conformer | shape | relative energy (kcal/mol) |
| --- | --- | --- |
| 1 | C1-C2-C4-C5 -180°; C6-C7-C8-N9 180° | 0.00 |
| 2 | C1-C2-C4-C5 -179°; C6-C7-C8-N9 0° | 0.08 |

## CC(=O)c1ccc(CCO)cc1

| conformer | shape | relative energy (kcal/mol) |
| --- | --- | --- |
| 1 | C1-C2-C4-C5 2°; C6-C7-C8-C9 95°; C7-C8-C9-O10 -62°; C8-C9-O10-H22 61° | 0.00 |
| 2 | C1-C2-C4-C5 177°; C6-C7-C8-C9 86°; C7-C8-C9-O10 180°; C8-C9-O10-H22 179° | 1.01 |
| 3 | C1-C2-C4-C5 -2°; C6-C7-C8-C9 82°; C7-C8-C9-O10 -67°; C8-C9-O10-H22 173° | 1.10 |
| 4 | C1-C2-C4-C5 0°; C6-C7-C8-C9 85°; C7-C8-C9-O10 177°; C8-C9-O10-H22 65° | 1.25 |
| 5 | C1-C2-C4-C5 -2°; C6-C7-C8-C9 -97°; C7-C8-C9-O10 -68°; C8-C9-O10-H22 172° | 1.27 |

## CC(=O)c1ccc(CN)cc1

| conformer | shape | relative energy (kcal/mol) |
| --- | --- | --- |
| 1 | C1-C2-C4-C5 175°; C6-C7-C8-N9 144°; C7-C8-N9-H19 -69° | 0.00 |
| 2 | C1-C2-C4-C5 2°; C6-C7-C8-N9 89°; C7-C8-N9-H19 57° | 0.19 |